# Isomers, computed (isolated molecules, 298.15 K)

## C9H10O4 (±1 kJ/mol)

isomer: enthalpy above the lowest of these (kJ/mol)
CC#C[C@@H](O)/C=C/C(=O)CC(=O)O: 0.0
CC#C[C@@H](O)/C=C\C(=O)CC(=O)O: 8.1

## C9H11ClF2O3 (±1 kJ/mol)

CC(=O)[C@@H]1OC[C@@H]2CO[C@@H]2[C@@]1(Cl)C(F)F: 0.0
CC(=O)[C@@H]1OC[C@@H]2CO[C@@H]2[C@]1(Cl)C(F)F: 1.0
CC(=O)[C@@H]1OC[C@@H]2CO[C@H]2[C@@]1(Cl)C(F)F: 60.2
CC(=O)[C@@H]1OC[C@H]2CO[C@@H]2[C@]1(Cl)C(F)F: 64.1

## C16H26N6OS (±1.4 kJ/mol)

CN([C@@H](S)C(C)(C)C)[C@]1(NC(=O)CC#Cn2ccnn2)CCCN1: 0.0
CN([C@@H](S)C(C)(C)C)[C@@]1(NC(=O)CC#Cn2ccnn2)CCCN1: 1.5

## C13H16N4O (±3 kJ/mol)

Cc1cccnc1Oc1cnnc(C(C)(C)C)n1: 0.0
CN(c1nnco1)[C@@H]1Cc2ccccc2CCN1: 20.0